# Torsional profiles of FC(F)(F)/C=C/C1CC1, calculated (gas phase, the rest relaxed at each angle, atoms numbered as in the SMILES, hydrogens last, machine-learned potential, ±0.4 kJ/mol)

{"f1_c2_c5_c6_angle_degrees": -120, "energy_kj_per_mol": 0}
{"f1_c2_c5_c6_angle_degrees": -60, "energy_kj_per_mol": 7}
{"f1_c2_c5_c6_angle_degrees": 0, "energy_kj_per_mol": 0}
{"f1_c2_c5_c6_angle_degrees": 60, "energy_kj_per_mol": 7}
{"f1_c2_c5_c6_angle_degrees": 120, "energy_kj_per_mol": 0}
{"f1_c2_c5_c6_angle_degrees": 180, "energy_kj_per_mol": 7}